Tautomers (computed, gas phase, 298.15 K, ±0.8 kcal/mol)

{"tautomer_a": "COc1ccc(CC(O)=CC(O)N=C(C)O)cc1", "tautomer_b": "COc1ccc(CC(=O)CC(O)NC(C)=O)cc1", "delta_h_a_to_b_kcal_per_mol": -23.3, "delta_g_a_to_b_kcal_per_mol": -23.4, "b_at_equilibrium": ">99"}
{"tautomer_a": "COc1ccc(C=C(O)CC(O)N=C(C)O)cc1", "tautomer_b": "COc1ccc(CC(=O)CC(O)NC(C)=O)cc1", "delta_h_a_to_b_kcal_per_mol": -17.8, "delta_g_a_to_b_kcal_per_mol": -19.0, "b_at_equilibrium": ">99"}
{"tautomer_a": "COc1ccc(C=C(O)CC(O)NC(C)=O)cc1", "tautomer_b": "COc1ccc(CC(=O)CC(O)NC(C)=O)cc1", "delta_h_a_to_b_kcal_per_mol": -5.7, "delta_g_a_to_b_kcal_per_mol": -6.3, "b_at_equilibrium": ">99"}
{"tautomer_a": "C=C(O)NC(O)CC(O)=Cc1ccc(OC)cc1", "tautomer_b": "COc1ccc(CC(=O)CC(O)NC(C)=O)cc1", "delta_h_a_to_b_kcal_per_mol": -34.1, "delta_g_a_to_b_kcal_per_mol": -34.7, "b_at_equilibrium": ">99"}